Reaction enthalpies from bond strengths (calculated, isolated molecules, 298.15 K, bond dissociation enthalpies in kJ/mol, machine-learned potential, ±2 kJ/mol)

CC#CCC(C)N=O + Cl (hydrogen chloride) -> CC#CCC(C)(Cl)N=O + [H][H] (hydrogen)
Broken: C-H in CC#CCC(C)N=O 286.7, Cl-H in Cl (hydrogen chloride) 431.1
Formed: C-Cl in CC#CCC(C)(Cl)N=O 223.4, H-H in [H][H] (hydrogen) 435.4
ΔH = 717.8 - 658.8 = 59.0 kJ/mol